Proton affinities of CS(=O)(=O)C1CC(Br)OC1=O (calculated, isolated molecules, 298.15 K, ±2 kJ/mol)

| ion formed | atom | proton affinity (kJ/mol) |
| --- | --- | --- |
| CS(=O)(=[OH+])C1CC(Br)OC1=O | O | 804 |
| CS(=O)(=O)C1CC(Br)OC1=[OH+] | O | 803 |
| CS(=O)(=O)C1CC(Br)[OH+]C1=O | O | 710 |